Computed conformers (gas phase, atoms numbered as in the SMILES, hydrogens last, ±0.4 kJ/mol)

C[S@@](=O)C[C@H](CC=O)CC(=O)O

conformer: shape, energy above the lowest (kJ/mol)
1: C1-S2-C4-C5 -174°; S2-C4-C5-C6 76°; C4-C5-C6-C7 164°; C5-C6-C7-O8 -3°; C4-C5-C9-C10 -59°, 0.0
2: C1-S2-C4-C5 177°; S2-C4-C5-C6 -173°; C4-C5-C6-C7 70°; C5-C6-C7-O8 1°; C4-C5-C9-C10 60°, 0.1
3: C1-S2-C4-C5 177°; S2-C4-C5-C6 -176°; C4-C5-C6-C7 165°; C5-C6-C7-O8 -4°; C4-C5-C9-C10 56°, 3.1
4: C1-S2-C4-C5 84°; S2-C4-C5-C6 -160°; C4-C5-C6-C7 71°; C5-C6-C7-O8 4°; C4-C5-C9-C10 -168°, 4.9

C[S@@](=O)C[C@@H](CC=O)Oc1ccccc1

1: C1-S2-C4-C5 -176°; S2-C4-C5-C6 82°; C4-C5-C6-C7 -168°; C5-C6-C7-O8 13°; C4-C5-O9-C10 78°, 0.0
2: C1-S2-C4-C5 -59°; S2-C4-C5-C6 -44°; C4-C5-C6-C7 -57°; C5-C6-C7-O8 -18°; C4-C5-O9-C10 70°, 0.3
3: C1-S2-C4-C5 -163°; S2-C4-C5-C6 176°; C4-C5-C6-C7 -70°; C5-C6-C7-O8 105°; C4-C5-O9-C10 151°, 2.7
4: C1-S2-C4-C5 -58°; S2-C4-C5-C6 -44°; C4-C5-C6-C7 -60°; C5-C6-C7-O8 -18°; C4-C5-O9-C10 157°, 2.8
5: C1-S2-C4-C5 -168°; S2-C4-C5-C6 170°; C4-C5-C6-C7 60°; C5-C6-C7-O8 -101°; C4-C5-O9-C10 163°, 4.2

C[S@@](=O)C[C@@H](CO)CC=O

1: C1-S2-C4-C5 175°; S2-C4-C5-C6 70°; C4-C5-C6-O7 -76°; C5-C6-O7-H19 72°; C4-C5-C8-C9 70°; hydrogen bond O7-H···O3 1.83 Å, 0.0
2: C1-S2-C4-C5 177°; S2-C4-C5-C6 69°; C4-C5-C6-O7 -82°; C5-C6-O7-H19 76°; C4-C5-C8-C9 -63°; hydrogen bond O7-H···O3 1.85 Å, 2.3
3: C1-S2-C4-C5 175°; S2-C4-C5-C6 51°; C4-C5-C6-O7 50°; C5-C6-O7-H19 -86°; C4-C5-C8-C9 167°; hydrogen bond O7-H···O3 1.95 Å, 2.4
4: C1-S2-C4-C5 -166°; S2-C4-C5-C6 174°; C4-C5-C6-O7 45°; C5-C6-O7-H19 48°; C4-C5-C8-C9 -59°; hydrogen bond O7-H···O10 1.89 Å, 3.5
5: C1-S2-C4-C5 177°; S2-C4-C5-C6 67°; C4-C5-C6-O7 -79°; C5-C6-O7-H19 75°; C4-C5-C8-C9 -63°; hydrogen bond O7-H···O3 1.83 Å, 4.6

C[S@@](=O)C[C@H](CO)CC=O

1: C1-S2-C4-C5 172°; S2-C4-C5-C6 51°; C4-C5-C6-O7 49°; C5-C6-O7-H19 -83°; C4-C5-C8-C9 -67°; hydrogen bond O7-H···O3 1.92 Å, 0.0
2: C1-S2-C4-C5 177°; S2-C4-C5-C6 67°; C4-C5-C6-O7 -78°; C5-C6-O7-H19 75°; C4-C5-C8-C9 -158°; hydrogen bond O7-H···O3 1.85 Å, 0.3
3: C1-S2-C4-C5 -179°; S2-C4-C5-C6 -179°; C4-C5-C6-O7 -49°; C5-C6-O7-H19 -45°; C4-C5-C8-C9 48°; hydrogen bond O7-H···O10 1.85 Å, 4.5
4: C1-S2-C4-C5 -74°; S2-C4-C5-C6 -83°; C4-C5-C6-O7 -66°; C5-C6-O7-H19 165°; C4-C5-C8-C9 -70°, 9.6
5: C1-S2-C4-C5 -179°; S2-C4-C5-C6 -160°; C4-C5-C6-O7 -59°; C5-C6-O7-H19 -173°; C4-C5-C8-C9 -165°, 11.0

C[S@@](=O)C[C@@H](F)CC=O

1: C1-S2-C4-C5 178°; S2-C4-C5-F6 -69°; C4-C5-C7-C8 62°; C5-C7-C8-O9 11°, 0.0
2: C1-S2-C4-C5 -63°; S2-C4-C5-F6 -178°; C4-C5-C7-C8 92°; C5-C7-C8-O9 31°, 2.1
3: C1-S2-C4-C5 -60°; S2-C4-C5-F6 171°; C4-C5-C7-C8 168°; C5-C7-C8-O9 -15°, 6.9
4: C1-S2-C4-C5 -170°; S2-C4-C5-F6 -177°; C4-C5-C7-C8 -54°; C5-C7-C8-O9 10°, 7.1
5: C1-S2-C4-C5 -67°; S2-C4-C5-F6 83°; C4-C5-C7-C8 -177°; C5-C7-C8-O9 138°, 7.3

C[S@@](=O)C[C@H](F)CC=O

1: C1-S2-C4-C5 -179°; S2-C4-C5-F6 -165°; C4-C5-C7-C8 -167°; C5-C7-C8-O9 14°, 0.0
2: C1-S2-C4-C5 -175°; S2-C4-C5-F6 -164°; C4-C5-C7-C8 59°; C5-C7-C8-O9 -8°, 2.1
3: C1-S2-C4-C5 -169°; S2-C4-C5-F6 -62°; C4-C5-C7-C8 -69°; C5-C7-C8-O9 4°, 2.6
4: C1-S2-C4-C5 -171°; S2-C4-C5-F6 -71°; C4-C5-C7-C8 -72°; C5-C7-C8-O9 108°, 4.5
5: C1-S2-C4-C5 -60°; S2-C4-C5-F6 72°; C4-C5-C7-C8 -163°; C5-C7-C8-O9 12°, 5.3